# Bond lengths and angles of C#CN([C@@H]1CN[C@H]2CCC[C@@H]21)[C@@H](C(C)=O)n1cccn1 (computed, gas phase, atoms numbered as in the SMILES, hydrogens last)

bond: length (Å)
C1#C2: 1.209
C2-N3: 1.346
N3-C4: 1.474
C4-C5: 1.574
C5-N6: 1.482
N6-C7: 1.458
C7-C8: 1.513
C8-C9: 1.561
C9-C10: 1.565
C10-C11: 1.516
N3-C12: 1.439
C12-C13: 1.542
C13-C14: 1.504
C13=O15: 1.204
C12-N16: 1.452
N16:C17: 1.356
C17:C18: 1.375
C18:C19: 1.408
C19:N20: 1.328
C11-C4: 1.523
N20:N16: 1.350
C11-C7: 1.519

angle: value (degrees)
C1-C2-N3: 178.2
C2-N3-C4: 118.9
C2-N3-C12: 114.4
C4-N3-C12: 117.5
N3-C4-C5: 113.9
N3-C4-C11: 113.9
C5-C4-C11: 101.7
C4-C5-N6: 108.9
C5-N6-C7: 102.2
N6-C7-C8: 124.4
N6-C7-C11: 105.2
C8-C7-C11: 102.3
C7-C8-C9: 101.7
C8-C9-C10: 107.3